## Conformers of CN[C@@H]1CC[C@@H]2CCCC[C@@H]2C1, computed (isolated molecules, atoms numbered as in the SMILES, hydrogens last, machine-learned potential, ±0.1 kcal/mol)

conformer	shape	energy above the lowest (kcal/mol)
1	C1-N2-C3-C4 -79°	0.00
2	C1-N2-C3-C4 -73°	0.33
3	C1-N2-C3-C4 -167°	0.36
4	C1-N2-C3-C4 -161°	0.62
5	C1-N2-C3-C4 -63°	0.95